Electron affinities of radicals, computed (isolated molecules, 298.15 K, ±0.02 eV)

| radical | anion | electron affinity (eV) |
| --- | --- | --- |
| C=CC=C[N]C(C)=O | C=CC=C[N-]C(C)=O | 2.394 |
| [CH2]C(=O)NC=CC=C | C=CC=CNC([CH2-])=O | 2.115 |
| C=CC=CP([O])(=O)O | C=CC=CP(=O)([O-])O | 4.300 |
| C=CCC=CB([O])O | C=CCC=CB([O-])O | 3.238 |